# Reaction thermochemistry, computed (gas phase, 298.15 K, from a machine-learned potential, ±2 kJ/mol)

reaction	type	reaction enthalpy (kJ/mol)
OCCCCB(O)O ⇌ O=CCCCB(O)O + [H][H]	loss of hydrogen from the alcohol	70
OCCCCC1CC1 + ClCl ⇌ OCCC(Cl)CC1CC1 + Cl	chlorination of a saturated carbon	-138
OCCCCCl + C ⇌ CCCCO + CCl	exchange of groups with methane	22
OCCCCF + C ⇌ CCCO + CCF	exchange of groups with methane	12
OCCCF + C ⇌ CCCF + CO	exchange of groups with methane	25
OCCCS ⇌ C=CCS + O	loss of water	35
OCCCl + C ⇌ CCO + CCl	exchange of groups with methane	22
OCCOC(F)(F)F + ClCl ⇌ OC(Cl)COC(F)(F)F + Cl	chlorination of a saturated carbon	-130